**Isomers, calculated (isolated molecules, 298.15 K)**

**C5H4BrN3O (±0.5 kcal/mol)**

{"isomer": "O/N=C/c1cnnc(Br)c1", "enthalpy_above_the_lowest_of_these_kcal_per_mol": 6.1}
{"isomer": "OCn1cnc(C#CBr)n1", "enthalpy_above_the_lowest_of_these_kcal_per_mol": 0.0}

**C3H3BrF3NO2 (±0.2 kcal/mol)**

{"isomer": "O/N=C(/Br)COC(F)(F)F", "enthalpy_above_the_lowest_of_these_kcal_per_mol": 3.7}
{"isomer": "O/N=C(\\Br)COC(F)(F)F", "enthalpy_above_the_lowest_of_these_kcal_per_mol": 0.0}

**C9H14O3Si (±0.6 kcal/mol)**

{"isomer": "[SiH3]COCOCOc1ccccc1", "enthalpy_above_the_lowest_of_these_kcal_per_mol": 76.4}
{"isomer": "O[C@@H](COc1ccccc1)[C@H](O)[SiH3]", "enthalpy_above_the_lowest_of_these_kcal_per_mol": 64.6}
{"isomer": "C[C@H](C[SiH3])OC(=O)Cc1ccco1", "enthalpy_above_the_lowest_of_these_kcal_per_mol": 54.3}
{"isomer": "COC[SiH2]OCOc1ccccc1", "enthalpy_above_the_lowest_of_these_kcal_per_mol": 46.8}
{"isomer": "C#CCC(=O)OC(=O)C[Si](C)(C)C", "enthalpy_above_the_lowest_of_these_kcal_per_mol": 46.1}
{"isomer": "COCO[SiH2]c1ccc(OC)cc1", "enthalpy_above_the_lowest_of_these_kcal_per_mol": 40.3}
{"isomer": "CC(=O)Oc1ccc([Si](C)(C)C)o1", "enthalpy_above_the_lowest_of_these_kcal_per_mol": 26.4}
{"isomer": "COC(=O)c1ccc([Si](C)(C)C)o1", "enthalpy_above_the_lowest_of_these_kcal_per_mol": 26.2}
{"isomer": "C[Si](C)(C)c1ccc(CC(=O)O)o1", "enthalpy_above_the_lowest_of_these_kcal_per_mol": 15.5}
{"isomer": "OCCCO[SiH2]Oc1ccccc1", "enthalpy_above_the_lowest_of_these_kcal_per_mol": 0.0}

**C10H8ClF3O2 (±0.3 kcal/mol)**

{"isomer": "O[C@H](/C=C\\OC(F)(F)F)c1ccc(Cl)cc1", "enthalpy_above_the_lowest_of_these_kcal_per_mol": 0.2}
{"isomer": "O[C@H](/C=C/OC(F)(F)F)c1ccc(Cl)cc1", "enthalpy_above_the_lowest_of_these_kcal_per_mol": 0.0}

**C8H16BrNO (±0.2 kcal/mol)**

{"isomer": "CO/C(CBr)=N\\CC(C)(C)C", "enthalpy_above_the_lowest_of_these_kcal_per_mol": 3.7}
{"isomer": "CO/C(CBr)=N/CC(C)(C)C", "enthalpy_above_the_lowest_of_these_kcal_per_mol": 0.0}

**C10H14F3NSi (±0.7 kcal/mol)**

{"isomer": "NC[C@H]([SiH3])Cc1ccc(C(F)(F)F)cc1", "enthalpy_above_the_lowest_of_these_kcal_per_mol": 1.9}
{"isomer": "NC[C@H](C[SiH3])c1ccc(C(F)(F)F)cc1", "enthalpy_above_the_lowest_of_these_kcal_per_mol": 0.0}